Calculated heats of reaction (gas phase, 298.15 K, from a machine-learned potential, ±3 kJ/mol)

reaction: type | heat of reaction (kJ/mol) | ΔG (kJ/mol)
FC(F)Cc1nnn[nH]1 + methane, C → CCc1nnn[nH]1 + FCF: exchange of groups with methane | 35 | 26